Geometry (calculated, gas phase, Å, at the energy minimum)

34
C15H17NO
C -0.20 0.19 -2.07
H 1.55 2.89 1.03
H -0.89 -3.85 4.31
H 1.52 4.67 -0.74
C 0.32 3.18 -1.82
C 0.66 0.65 -1.14
C -1.47 -1.56 -3.22
H -1.32 -0.18 0.40
N -1.45 -3.45 3.57
O 2.59 -0.24 -0.16
C 0.78 2.87 0.26
H 0.69 3.47 -2.80
H -0.21 4.82 -0.34
C -0.59 -1.19 -2.27
C -0.77 -0.91 0.99
H 2.14 2.14 -1.25
H -0.62 0.91 -2.76
H -0.16 2.54 0.70
C -1.45 -1.68 1.92
H -2.33 -3.09 3.90
C 1.37 -0.24 -0.17
H -1.92 -0.82 -3.87
C -0.76 -2.64 2.68
C 1.28 -2.02 1.56
H -0.74 2.95 -1.89
H -2.51 -1.55 2.06
H -1.74 -2.59 -3.36
H -0.15 -1.95 -1.64
C 1.07 2.08 -1.04
C 0.61 -2.79 2.49
H 2.35 -2.13 1.42
C 0.60 -1.07 0.79
C 0.58 4.12 -0.62
H 1.15 -3.53 3.07
SMILES: C=C/C=C(\C(=O)c1ccc(N)cc1)C1CCC1